## Conformers of FC(F)(F)Oc1[nH]cc2c1CCCN2 (computed, gas phase, atoms numbered as in the SMILES, hydrogens last, machine-learned potential, ±0.4 kJ/mol)

conformer: shape, energy above the lowest (kJ/mol)
- 1: F1-C2-O5-C6 -61°; C2-O5-C6-N7 -97°, 0.00
- 2: F1-C2-O5-C6 60°; C2-O5-C6-N7 91°, 0.84